## Tautomeric equilibria, calculated (gas phase, 298.15 K, machine-learned potential, ±0.6 kcal/mol)

tautomer A	tautomer B	ΔH (A to B) (kcal/mol)	ΔG (A to B) (kcal/mol)
C=C(O)COC(O)C(=O)S(C)(=O)=O	CC(=O)COC(=O)C(O)S(C)(=O)=O	-30.6	-30.4
CC(O)=COC(O)C(=O)S(C)(=O)=O	CC(=O)COC(=O)C(O)S(C)(=O)=O	-27.3	-27.6
C=C(O)COC(O)=C(O)S(C)(=O)=O	CC(=O)COC(=O)C(O)S(C)(=O)=O	-30.8	-31.4
C=C(O)COC(=O)C(O)S(C)(=O)=O	CC(=O)COC(=O)C(O)S(C)(=O)=O	-11.2	-11.7